Conformers of C#CC1CC[C@H]2CC[C@@H]2CC1 (calculated, isolated molecules, atoms numbered as in the SMILES, hydrogens last, ±0.4 kJ/mol)

| conformer | shape | relative energy (kJ/mol) |
| --- | --- | --- |
| 1 | differs in other angles | 0.00 |
| 2 | differs in other angles | 1.91 |
| 3 | differs in other angles | 19.88 |